**Geometry (computed, gas phase, Å, at the energy minimum)**

O=Cc1cccc(CCCc2ccccc2)c1, C16H16O

33
C16H16O
C -0.513 -0.541 -1.703
H -0.815 -3.231 -1.486
H 2.860 -0.585 -0.826
H 2.635 1.735 -2.201
H -2.955 -1.373 3.661
C -2.138 -2.793 1.597
C -1.681 -3.450 0.459
H -2.534 -3.352 2.435
H 2.400 4.150 -1.782
C -1.573 -0.672 0.581
H -1.015 -0.825 -2.630
C -1.106 -1.316 -0.556
O -2.494 0.486 3.044
C -2.082 -1.405 1.657
C 1.422 3.892 0.114
C 2.159 2.078 -1.290
C 1.095 1.607 0.805
H 1.497 -0.897 0.232
H 1.175 -1.840 -2.043
C 1.691 1.141 -0.365
C -2.547 -0.712 2.876
C -1.170 -2.715 -0.602
C 2.028 3.440 -1.055
H -1.724 -4.528 0.399
H -0.699 0.523 -1.550
H 1.317 4.952 0.297
H 0.485 3.311 1.956
H -1.547 0.407 0.655
C 1.812 -0.334 -0.648
H 0.731 0.897 1.536
H 1.337 -0.244 -2.749
C 0.957 2.972 1.044
C 0.991 -0.779 -1.862

Rotational constants (GHz): 0.742, 0.316, 0.237

O=Cc1cccc(CCF)c1, C9H9FO

20
C9H9FO
C -0.737 -2.730 0.437
H -1.839 0.624 0.078
H 1.650 2.598 -1.394
C -0.598 -1.492 1.298
H -1.248 -3.526 0.977
H 3.080 0.838 -0.376
C 2.005 0.789 -0.280
C 1.419 -0.257 0.420
H -0.007 -1.749 2.178
C 1.206 1.773 -0.851
H -0.468 3.542 -1.860
F 0.522 -3.205 0.090
O -2.229 2.787 -1.244
C -0.760 0.647 -0.013
C 0.029 -0.339 0.563
C -1.021 2.754 -1.318
H -1.271 -2.513 -0.488
C -0.177 1.701 -0.718
H -1.595 -1.213 1.642
H 2.040 -1.026 0.859

Rotational constants (GHz): 2.008, 0.651, 0.531